Reaction energies, calculated (gas phase, 298.15 K, machine-learned potential, ±3 kJ/mol)

{"reaction": "CC(=O)c1coc(Cc2ccccc2)n1 + methanol, CO = COC(C)(O)c1coc(Cc2ccccc2)n1", "type": "addition of methanol to the carbonyl group", "heat_of_reaction_kj_per_mol": -30.1}
{"reaction": "CC(=O)c1coc(Cc2ccccc2)n1 + water, O = CC(O)(O)c1coc(Cc2ccccc2)n1", "type": "hydration of the carbonyl group", "heat_of_reaction_kj_per_mol": -11.0}
{"reaction": "CC(=O)c1coc(Cc2ccccc2)n1 + chlorine, ClCl = O=C(CCl)c1coc(Cc2ccccc2)n1 + hydrogen chloride, Cl", "type": "chlorination of a saturated carbon", "heat_of_reaction_kj_per_mol": -100.8}
{"reaction": "CC(=O)c1coc(Cc2ccccc2)n1 + hydrogen cyanide, C#N = CC(O)(C#N)c1coc(Cc2ccccc2)n1", "type": "addition of hydrogen cyanide to the carbonyl group", "heat_of_reaction_kj_per_mol": -34.1}
{"reaction": "CC(=O)c1coc(Cl)n1 + methylamine, CN = CN=C(C)c1coc(Cl)n1 + water, O", "type": "imine formation with methylamine", "heat_of_reaction_kj_per_mol": -5.9}
{"reaction": "CC(=O)c1coc(Cl)n1 + nitric acid, O[N+](=O)[O-] = CC(=O)c1nc(Cl)oc1[N+](=O)[O-] + water, O", "type": "nitration of the aromatic ring with nitric acid", "heat_of_reaction_kj_per_mol": -61.9}
{"reaction": "CC(=O)c1coc(Cl)n1 + water, O = CC(O)(O)c1coc(Cl)n1", "type": "hydration of the carbonyl group", "heat_of_reaction_kj_per_mol": -11.8}
{"reaction": "CC(=O)c1coc(Cl)n1 + methanol, CO = COC(C)(O)c1coc(Cl)n1", "type": "addition of methanol to the carbonyl group", "heat_of_reaction_kj_per_mol": -31.7}